One bond to hydrogen stretched or pressed, computed positions (bohr) and forces (hartree/bohr, ±0.00018). Atoms in the order of the SMILES, hydrogens last

molecule	bond	relaxed length (bohr)	length (bohr)	force on H, away from its neighbour (hartree/bohr)	energy above the relaxed shape (hartree)
CS(=O)(=O)[C@H]1CC[C@H]1CC(=O)O	C1–H13	2.053	1.806	0.1278	0.0139

CS(=O)(=O)[C@H]1CC[C@H]1CC(=O)O

C1: at (0.596, 4.769, -1.828); force (-0.0544, 0.0084, -0.1092)
S2: at (-0.029, 1.701, -2.962); force (-0.0012, -0.0004, -0.0020)
O3: at (-1.525, 1.921, -5.215); force (0.0002, -0.0004, 0.0002)
O4: at (2.315, 0.326, -3.050); force (-0.0001, 0.0004, 0.0001)
C5: at (-2.019, 0.311, -0.650); force (0.0000, -0.0001, 0.0002)
C6: at (-3.203, -2.227, -1.448); force (0.0001, 0.0000, -0.0001)
C7: at (-3.129, -2.997, 1.366); force (-0.0001, 0.0001, 0.0002)
C8: at (-1.083, -0.954, 1.839); force (0.0002, -0.0002, 0.0000)
C9: at (1.547, -2.093, 1.835); force (-0.0004, 0.0004, 0.0002)
C10: at (3.602, -0.178, 2.213); force (0.0003, 0.0015, 0.0005)
O11: at (3.287, 2.009, 2.782); force (-0.0005, -0.0007, -0.0009)
O12: at (5.905, -1.198, 1.937); force (-0.0001, -0.0006, -0.0001)
H13: at (1.401, 4.648, -0.216); force (0.0571, -0.0082, 0.1140)
H14: at (1.852, 5.621, -3.214); force (-0.0010, 0.0000, -0.0011)
H15: at (-1.170, 5.812, -1.735); force (-0.0004, -0.0002, -0.0015)
H16: at (-3.481, 1.704, -0.243); force (0.0000, 0.0002, 0.0000)
H17: at (-5.015, -2.141, -2.402); force (-0.0001, 0.0000, -0.0001)
H18: at (-1.888, -3.330, -2.581); force (0.0001, -0.0001, -0.0001)
H19: at (-2.602, -4.936, 1.799); force (0.0000, 0.0000, 0.0000)
H20: at (-4.891, -2.539, 2.322); force (0.0001, -0.0001, -0.0001)
H21: at (-1.326, 0.215, 3.511); force (0.0001, 0.0000, 0.0001)
H22: at (1.685, -3.437, 3.398); force (0.0000, -0.0001, 0.0000)
H23: at (1.953, -3.135, 0.110); force (0.0001, -0.0001, -0.0002)
H24: at (7.106, 0.147, 2.213); force (0.0000, 0.0002, 0.0000)